**Computed conformers (isolated molecules, atoms numbered as in the SMILES, hydrogens last, machine-learned potential, ±0.4 kJ/mol)**

**O=[N+]([O-])[C@@H]1CCNc2ccc(CCO)nc21**

conformer  shape                                                                                                                ΔE (kJ/mol)
1          O1-N2-C4-C5 95°; C10-C11-C12-C13 -151°; C11-C12-C13-O14 -70°; C12-C13-O14-H29 58°; hydrogen bond O14-H···N15 2.06 Å  0.00
2          O1-N2-C4-C5 92°; C10-C11-C12-C13 143°; C11-C12-C13-O14 70°; C12-C13-O14-H29 -53°; hydrogen bond O14-H···N15 2.05 Å   0.42
3          O1-N2-C4-C5 61°; C10-C11-C12-C13 -162°; C11-C12-C13-O14 -69°; C12-C13-O14-H29 65°; hydrogen bond O14-H···N15 2.13 Å  6.68
4          O1-N2-C4-C5 92°; C10-C11-C12-C13 -93°; C11-C12-C13-O14 67°; C12-C13-O14-H29 -169°                                    8.13
5          O1-N2-C4-C5 -83°; C10-C11-C12-C13 -104°; C11-C12-C13-O14 -180°; C12-C13-O14-H29 176°                                 10.12

**O=[N+]([O-])[C@@H]1CCO[C@@H]1[C@@H](O)C1(B(O)O)CCCC1**

conformer  shape                                                                                                                                                                 ΔE (kJ/mol)
1          O1-N2-C4-C5 7°; O7-C8-C9-O10 -67°; C8-C9-O10-H26 -114°; C8-C9-C11-B12 -67°; C9-C11-B12-O13 -51°; hydrogen bond O13-H···O10 1.95 Å                                     0.00
2          O1-N2-C4-C5 -144°; O7-C8-C9-O10 -66°; C8-C9-O10-H26 -77°; C8-C9-C11-B12 -70°; C9-C11-B12-O13 -44°; hydrogen bond O10-H···O3 1.95 Å; hydrogen bond O13-H···O10 1.90 Å  0.17
3          O1-N2-C4-C5 30°; O7-C8-C9-O10 -47°; C8-C9-O10-H26 26°; C8-C9-C11-B12 -68°; C9-C11-B12-O13 122°; hydrogen bond O10-H···O7 2.08 Å; hydrogen bond O14-H···O10 2.21 Å     4.63
4          O1-N2-C4-C5 -154°; O7-C8-C9-O10 -67°; C8-C9-O10-H26 81°; C8-C9-C11-B12 -66°; C9-C11-B12-O13 129°; hydrogen bond O10-H···O14 1.97 Å                                    9.57
5          O1-N2-C4-C5 37°; O7-C8-C9-O10 -63°; C8-C9-O10-H26 -81°; C8-C9-C11-B12 55°; C9-C11-B12-O13 -143°; hydrogen bond O10-H···O1 2.02 Å                                      33.11

**O=[N+]([O-])[C@@H]1CCO[C@@H]1[C@H](O)C1(B(O)O)CCCC1**

conformer  shape                                                                                                                               ΔE (kJ/mol)
1          O1-N2-C4-C5 22°; O7-C8-C9-O10 -179°; C8-C9-O10-H26 83°; C8-C9-C11-B12 -67°; C9-C11-B12-O13 -56°; hydrogen bond O10-H···O3 2.19 Å    0.00
2          O1-N2-C4-C5 -141°; O7-C8-C9-O10 166°; C8-C9-O10-H26 100°; C8-C9-C11-B12 -65°; C9-C11-B12-O13 138°; hydrogen bond O10-H···O3 2.26 Å  0.48
3          O1-N2-C4-C5 -159°; O7-C8-C9-O10 -177°; C8-C9-O10-H26 81°; C8-C9-C11-B12 162°; C9-C11-B12-O13 64°; hydrogen bond O10-H···O1 2.11 Å   8.31
4          O1-N2-C4-C5 44°; O7-C8-C9-O10 -175°; C8-C9-O10-H26 -67°; C8-C9-C11-B12 61°; C9-C11-B12-O13 81°                                      14.20
5          O1-N2-C4-C5 -140°; O7-C8-C9-O10 -82°; C8-C9-O10-H26 -88°; C8-C9-C11-B12 61°; C9-C11-B12-O13 65°; hydrogen bond O10-H···O13 2.10 Å   19.93